## Conformers (computed, gas phase, atoms numbered as in the SMILES, hydrogens last, from a machine-learned potential, ±0.1 kcal/mol)

### NCC1CCN(Cc2ccccc2)CC1

{"conformer": "1", "shape": "H16-N1-C2-C3 67°; N1-C2-C3-C4 61°; C5-N6-C7-C8 170°; N6-C7-C8-C9 126°; C2 on C3 equatorial; C7 on N6 equatorial", "energy_above_the_lowest_kcal_per_mol": 0.00}
{"conformer": "2", "shape": "H16-N1-C2-C3 -57°; N1-C2-C3-C4 175°; C5-N6-C7-C8 170°; N6-C7-C8-C9 -53°; C2 on C3 equatorial; C7 on N6 equatorial", "energy_above_the_lowest_kcal_per_mol": 0.02}
{"conformer": "3", "shape": "H16-N1-C2-C3 68°; N1-C2-C3-C4 63°; C5-N6-C7-C8 67°; N6-C7-C8-C9 52°; C2 on C3 equatorial; C7 on N6 equatorial", "energy_above_the_lowest_kcal_per_mol": 0.05}
{"conformer": "4", "shape": "H16-N1-C2-C3 -59°; N1-C2-C3-C4 -62°; C5-N6-C7-C8 67°; N6-C7-C8-C9 53°; C2 on C3 equatorial; C7 on N6 equatorial", "energy_above_the_lowest_kcal_per_mol": 0.58}
{"conformer": "5", "shape": "H16-N1-C2-C3 73°; N1-C2-C3-C4 -61°; C5-N6-C7-C8 66°; N6-C7-C8-C9 53°; C2 on C3 equatorial; C7 on N6 equatorial", "energy_above_the_lowest_kcal_per_mol": 0.66}

### NCC1CCN(S)CC1

{"conformer": "1", "shape": "H10-N1-C2-C3 -69°; N1-C2-C3-C4 176°; C5-N6-S7-H19 -65°; C2 on C3 equatorial; S7 on N6 equatorial", "energy_above_the_lowest_kcal_per_mol": 0.00}
{"conformer": "2", "shape": "H10-N1-C2-C3 61°; N1-C2-C3-C4 176°; C5-N6-S7-H19 -64°; C2 on C3 equatorial; S7 on N6 equatorial", "energy_above_the_lowest_kcal_per_mol": 0.20}
{"conformer": "3", "shape": "H10-N1-C2-C3 -168°; N1-C2-C3-C4 -62°; C5-N6-S7-H19 -65°; C2 on C3 equatorial; S7 on N6 equatorial", "energy_above_the_lowest_kcal_per_mol": 0.74}
{"conformer": "4", "shape": "H10-N1-C2-C3 -173°; N1-C2-C3-C4 -174°; C5-N6-S7-H19 -67°; C2 on C3 equatorial; S7 on N6 axial", "energy_above_the_lowest_kcal_per_mol": 1.86}
{"conformer": "5", "shape": "H10-N1-C2-C3 -171°; N1-C2-C3-C4 -63°; C5-N6-S7-H19 -66°; C2 on C3 equatorial; S7 on N6 axial", "energy_above_the_lowest_kcal_per_mol": 1.89}

### NCC1CCNCC1

{"conformer": "1", "shape": "H9-N1-C2-C3 72°; N1-C2-C3-C4 175°; C2 on C3 equatorial", "energy_above_the_lowest_kcal_per_mol": 0.00}
{"conformer": "2", "shape": "H9-N1-C2-C3 -63°; N1-C2-C3-C4 61°; C2 on C3 equatorial", "energy_above_the_lowest_kcal_per_mol": 0.03}
{"conformer": "3", "shape": "H9-N1-C2-C3 -60°; N1-C2-C3-C4 -63°; C2 on C3 equatorial", "energy_above_the_lowest_kcal_per_mol": 0.54}
{"conformer": "4", "shape": "H9-N1-C2-C3 170°; N1-C2-C3-C4 -62°; C2 on C3 equatorial", "energy_above_the_lowest_kcal_per_mol": 0.80}
{"conformer": "5", "shape": "H9-N1-C2-C3 -176°; N1-C2-C3-C4 62°; C2 on C3 axial", "energy_above_the_lowest_kcal_per_mol": 2.40}

### NCN1CCC(C(F)(F)F)CC1

{"conformer": "1", "shape": "H13-N1-C2-N3 -49°; N1-C2-N3-C4 -70°; C5-C6-C7-F8 -59°; C2 on N3 equatorial; C7 on C6 equatorial", "energy_above_the_lowest_kcal_per_mol": 0.00}
{"conformer": "2", "shape": "H13-N1-C2-N3 60°; N1-C2-N3-C4 64°; C5-C6-C7-F8 -58°; C2 on N3 equatorial; C7 on C6 equatorial", "energy_above_the_lowest_kcal_per_mol": 0.21}
{"conformer": "3", "shape": "H13-N1-C2-N3 -71°; N1-C2-N3-C4 169°; C5-C6-C7-F8 178°; C2 on N3 equatorial; C7 on C6 equatorial", "energy_above_the_lowest_kcal_per_mol": 0.26}
{"conformer": "4", "shape": "H13-N1-C2-N3 -91°; N1-C2-N3-C4 64°; C5-C6-C7-F8 62°; C2 on N3 equatorial; C7 on C6 equatorial", "energy_above_the_lowest_kcal_per_mol": 0.92}
{"conformer": "5", "shape": "H13-N1-C2-N3 61°; N1-C2-N3-C4 -63°; C5-C6-C7-F8 -177°; C2 on N3 equatorial; C7 on C6 axial", "energy_above_the_lowest_kcal_per_mol": 2.40}

### NCN1CCC(C2CC2)CC1

{"conformer": "1", "shape": "H12-N1-C2-N3 -60°; N1-C2-N3-C4 -64°; C5-C6-C7-C8 83°; C2 on N3 equatorial; C7 on C6 equatorial", "energy_above_the_lowest_kcal_per_mol": 0.00}
{"conformer": "2", "shape": "H12-N1-C2-N3 -71°; N1-C2-N3-C4 70°; C5-C6-C7-C8 -152°; C2 on N3 equatorial; C7 on C6 equatorial", "energy_above_the_lowest_kcal_per_mol": 1.38}
{"conformer": "3", "shape": "H12-N1-C2-N3 -49°; N1-C2-N3-C4 167°; C5-C6-C7-C8 -153°; C2 on N3 equatorial; C7 on C6 equatorial", "energy_above_the_lowest_kcal_per_mol": 1.39}
{"conformer": "4", "shape": "H12-N1-C2-N3 172°; N1-C2-N3-C4 169°; C5-C6-C7-C8 -46°; C2 on N3 equatorial; C7 on C6 equatorial", "energy_above_the_lowest_kcal_per_mol": 1.99}
{"conformer": "5", "shape": "H12-N1-C2-N3 -73°; N1-C2-N3-C4 72°; C5-C6-C7-C8 -84°; C2 on N3 axial; C7 on C6 equatorial", "energy_above_the_lowest_kcal_per_mol": 2.70}

### NCN1CCC(CO)CC1

{"conformer": "1", "shape": "H11-N1-C2-N3 -49°; N1-C2-N3-C4 -70°; C5-C6-C7-O8 -62°; C6-C7-O8-H22 178°; C2 on N3 equatorial; C7 on C6 equatorial", "energy_above_the_lowest_kcal_per_mol": 0.00}
{"conformer": "2", "shape": "H11-N1-C2-N3 70°; N1-C2-N3-C4 168°; C5-C6-C7-O8 177°; C6-C7-O8-H22 -66°; C2 on N3 equatorial; C7 on C6 equatorial", "energy_above_the_lowest_kcal_per_mol": 0.17}
{"conformer": "3", "shape": "H11-N1-C2-N3 61°; N1-C2-N3-C4 -64°; C5-C6-C7-O8 63°; C6-C7-O8-H22 -69°; C2 on N3 equatorial; C7 on C6 equatorial", "energy_above_the_lowest_kcal_per_mol": 0.34}
{"conformer": "4", "shape": "H11-N1-C2-N3 172°; N1-C2-N3-C4 -68°; C5-C6-C7-O8 -178°; C6-C7-O8-H22 66°; C2 on N3 equatorial; C7 on C6 equatorial", "energy_above_the_lowest_kcal_per_mol": 0.65}
{"conformer": "5", "shape": "H11-N1-C2-N3 59°; N1-C2-N3-C4 -64°; C5-C6-C7-O8 -62°; C6-C7-O8-H22 180°; C2 on N3 equatorial; C7 on C6 equatorial", "energy_above_the_lowest_kcal_per_mol": 0.89}